Calculated positions (Å), displacements from the relaxed shape (Å), forces (eV/Å, ±0.009) and work on the way back, half of force times distance (eV), a distorted molecule. Atoms in the order of the SMILES, hydrogens last

C=C[C@@H](CC(C)=O)OC(=O)CBr:

atom x y z dx dy dz Fx Fy Fz work
C1 -0.168 -3.098 -1.033 0.000 0.000 0.000 -2.053 -2.843 -1.418 0.000
C2 -0.672 -1.868 -0.979 0.000 0.000 0.000 -0.218 -0.179 -0.134 0.000
C3 0.089 -0.705 -0.434 0.000 0.000 0.000 0.077 -0.003 0.028 0.000
C4 0.110 0.486 -1.365 0.000 0.000 0.000 -0.006 -0.013 -0.021 0.000
C5 1.016 1.595 -0.854 0.000 0.000 0.000 -0.021 -0.002 -0.005 0.000
C6 0.721 2.981 -1.357 0.000 0.000 0.000 0.006 0.009 0.014 0.000
O7 1.926 1.360 -0.094 0.000 0.000 0.000 0.018 -0.001 0.014 0.000
O8 -0.572 -0.222 0.763 0.000 0.000 0.000 0.004 -0.014 0.001 0.000
C9 -0.156 -0.752 1.919 0.000 0.000 0.000 0.004 0.003 0.018 0.000
O10 0.669 -1.618 2.031 0.000 0.000 0.000 -0.005 0.002 -0.015 0.000
C11 -0.889 -0.149 3.090 0.000 0.000 0.000 -0.043 -0.004 -0.012 0.000
Br12 -0.581 1.760 3.208 0.000 0.000 0.000 0.006 0.001 -0.003 0.000
H13 0.826 -3.307 -0.661 0.000 0.000 0.000 -0.031 -0.181 -0.050 0.000
H14 -0.850 -4.088 -1.516 -0.113 -0.164 -0.080 2.220 3.213 1.567 0.452
H15 -1.679 -1.666 -1.331 0.000 0.000 0.000 0.019 0.010 0.013 0.000
H16 1.102 -0.997 -0.166 0.000 0.000 0.000 -0.009 0.009 0.005 0.000
H17 0.487 0.179 -2.345 0.000 0.000 0.000 0.001 -0.002 0.007 0.000
H18 -0.901 0.867 -1.519 0.000 0.000 0.000 -0.002 0.000 0.000 0.000
H19 0.570 2.974 -2.436 0.000 0.000 0.000 -0.006 0.000 -0.013 0.000
H20 -0.207 3.328 -0.900 0.000 0.000 0.000 -0.002 -0.007 -0.003 0.000
H21 1.530 3.654 -1.091 0.000 0.000 0.000 0.000 -0.001 -0.001 0.000
H22 -0.525 -0.594 4.006 0.000 0.000 0.000 0.000 -0.004 0.003 0.000
H23 -1.961 -0.284 2.981 0.000 0.000 0.000 0.036 0.006 0.005 0.000

Sum of the work: 0.452 eV. Energy above the relaxed shape: 0.554 eV